# Calculated conformers (gas phase, atoms numbered as in the SMILES, hydrogens last, ±0.004 eV)

## C#CNN(c1[nH]ccc1C(F)(F)F)C(C)C

| conformer | shape | relative energy (eV) |
| --- | --- | --- |
| 1 | C2-N3-N4-C5 82°; N3-N4-C5-N6 -105°; C8-C9-C10-F11 -100°; N3-N4-C14-C15 60° | 0.000 |
| 2 | C2-N3-N4-C5 131°; N3-N4-C5-N6 -127°; C8-C9-C10-F11 -160°; N3-N4-C14-C15 -175° | 0.090 |
| 3 | C2-N3-N4-C5 -130°; N3-N4-C5-N6 8°; C8-C9-C10-F11 -107°; N3-N4-C14-C15 66° | 0.111 |
| 4 | C2-N3-N4-C5 145°; N3-N4-C5-N6 -134°; C8-C9-C10-F11 -44°; N3-N4-C14-C15 -69° | 0.149 |

## C#CNN[C@]1(C)CCCS1

| conformer | shape | relative energy (eV) |
| --- | --- | --- |
| 1 | C2-N3-N4-C5 -99°; N3-N4-C5-C6 -167° | 0.000 |
| 2 | C2-N3-N4-C5 -95°; N3-N4-C5-C6 -171° | 0.013 |
| 3 | C2-N3-N4-C5 -163°; N3-N4-C5-C6 -171° | 0.042 |
| 4 | C2-N3-N4-C5 -163°; N3-N4-C5-C6 -176° | 0.070 |
| 5 | C2-N3-N4-C5 157°; N3-N4-C5-C6 -65° | 0.088 |

## C#CNNc1cc(OC)c2c3c(c(NC)c(B(O)O)c2c1)CC3

| conformer | shape | relative energy (eV) |
| --- | --- | --- |
| 1 | C2-N3-N4-C5 86°; N3-N4-C5-C6 -168°; C6-C7-O8-C9 0°; C12-C13-N14-C15 -26°; C13-C16-B17-O18 -55° | 0.000 |
| 2 | C2-N3-N4-C5 -154°; N3-N4-C5-C6 -164°; C6-C7-O8-C9 -1°; C12-C13-N14-C15 -25°; C13-C16-B17-O18 -59° | 0.055 |
| 3 | C2-N3-N4-C5 -83°; N3-N4-C5-C6 -37°; C6-C7-O8-C9 0°; C12-C13-N14-C15 -22°; C13-C16-B17-O18 19°; hydrogen bond N14-H···O18 1.87 Å | 0.062 |
| 4 | C2-N3-N4-C5 154°; N3-N4-C5-C6 -45°; C6-C7-O8-C9 0°; C12-C13-N14-C15 -22°; C13-C16-B17-O18 -159°; hydrogen bond N14-H···O19 1.87 Å | 0.120 |

## C#CNNc1ccnc(N)c1N(C)C

| conformer | shape | relative energy (eV) |
| --- | --- | --- |
| 1 | C2-N3-N4-C5 -86°; N3-N4-C5-C6 -28°; N8-C9-N10-H20 -16°; C9-C11-N12-C13 56° | 0.000 |
| 2 | C2-N3-N4-C5 -50°; N3-N4-C5-C6 -27°; N8-C9-N10-H20 -17°; C9-C11-N12-C13 -78° | 0.014 |
| 3 | C2-N3-N4-C5 -91°; N3-N4-C5-C6 26°; N8-C9-N10-H20 17°; C9-C11-N12-C13 -53° | 0.018 |
| 4 | C2-N3-N4-C5 91°; N3-N4-C5-C6 -27°; N8-C9-N10-H20 151°; C9-C11-N12-C13 62° | 0.040 |
| 5 | C2-N3-N4-C5 -146°; N3-N4-C5-C6 25°; N8-C9-N10-H20 147°; C9-C11-N12-C13 -53° | 0.056 |

## C#CNS(=O)(=O)[C@](C)(C=C)c1csnc1/C=C/O

| conformer | shape | relative energy (eV) |
| --- | --- | --- |
| 1 | C2-N3-S4-O5 156°; N3-S4-C7-C8 -69°; S4-C7-C9-C10 46°; S4-C7-C11-C12 -104°; N14-C15-C16-C17 -19° | 0.000 |
| 2 | C2-N3-S4-O5 -3°; N3-S4-C7-C8 178°; S4-C7-C9-C10 -102°; S4-C7-C11-C12 -6°; N14-C15-C16-C17 -15° | 0.023 |
| 3 | C2-N3-S4-O5 -4°; N3-S4-C7-C8 178°; S4-C7-C9-C10 -101°; S4-C7-C11-C12 -6°; N14-C15-C16-C17 -15° | 0.038 |
| 4 | C2-N3-S4-O5 151°; N3-S4-C7-C8 68°; S4-C7-C9-C10 -89°; S4-C7-C11-C12 -5°; N14-C15-C16-C17 -14° | 0.051 |
| 5 | C2-N3-S4-O5 -151°; N3-S4-C7-C8 64°; S4-C7-C9-C10 -95°; S4-C7-C11-C12 -4°; N14-C15-C16-C17 -14° | 0.066 |

## C#CNS(=O)(=O)[C@]1(Br)C[C@H](C)NC[C@@H]1OCC1CCCC1

| conformer | shape | relative energy (eV) |
| --- | --- | --- |
| 1 | C2-N3-S4-O5 -173°; N3-S4-C7-Br8 41°; C13-C14-O15-C16 90°; C14-O15-C16-C17 -178°; O15-C16-C17-C18 54°; S4 on C7 equatorial; Br8 on C7 axial; C11 on C10 equatorial; O15 on C14 axial | 0.000 |
| 2 | C2-N3-S4-O5 28°; N3-S4-C7-Br8 170°; C13-C14-O15-C16 85°; C14-O15-C16-C17 -180°; O15-C16-C17-C18 -62°; S4 on C7 equatorial; Br8 on C7 axial; C11 on C10 equatorial; O15 on C14 axial; hydrogen bond N3-H···O15 2.11 Å | 0.018 |
| 3 | C2-N3-S4-O5 -171°; N3-S4-C7-Br8 44°; C13-C14-O15-C16 115°; C14-O15-C16-C17 -75°; O15-C16-C17-C18 -61°; S4 on C7 equatorial; Br8 on C7 axial; C11 on C10 equatorial; O15 on C14 axial | 0.084 |
| 4 | C2-N3-S4-O5 26°; N3-S4-C7-Br8 170°; C13-C14-O15-C16 104°; C14-O15-C16-C17 -75°; O15-C16-C17-C18 -58°; S4 on C7 equatorial; Br8 on C7 axial; C11 on C10 equatorial; O15 on C14 axial; hydrogen bond N3-H···O15 2.04 Å | 0.103 |